# Computed conformers (isolated molecules, atoms numbered as in the SMILES, hydrogens last, ±0.004 eV)

## CC(=O)N1[C@@H](N)CCN[C@@H]1/N=C/c1ccsc1

conformer: shape, ΔE (eV)
- 1: C1-C2-N4-C5 2°; N4-C5-N6-H22 -65°; N9-C10-N11-C12 134°; N11-C12-C13-C14 2°, 0.000
- 2: C1-C2-N4-C5 -180°; N4-C5-N6-H22 52°; N9-C10-N11-C12 115°; N11-C12-C13-C14 0°, 0.054
- 3: C1-C2-N4-C5 3°; N4-C5-N6-H22 -179°; N9-C10-N11-C12 136°; N11-C12-C13-C14 -176°, 0.077
- 4: C1-C2-N4-C5 177°; N4-C5-N6-H22 -180°; N9-C10-N11-C12 27°; N11-C12-C13-C14 -179°, 0.115

## CC(=O)N1[C@@H](N)CCN[C@@H]1/N=C\c1ccsc1

- 1: C1-C2-N4-C5 177°; N4-C5-N6-H22 -58°; N9-C10-N11-C12 96°; N11-C12-C13-C14 146°; hydrogen bond N6-H···O3 2.07 Å, 0.000
- 2: C1-C2-N4-C5 177°; N4-C5-N6-H22 169°; N9-C10-N11-C12 95°; N11-C12-C13-C14 146°; hydrogen bond N6-H···O3 2.08 Å, 0.077
- 3: C1-C2-N4-C5 -2°; N4-C5-N6-H22 -65°; N9-C10-N11-C12 120°; N11-C12-C13-C14 128°, 0.092
- 4: C1-C2-N4-C5 -177°; N4-C5-N6-H22 54°; N9-C10-N11-C12 95°; N11-C12-C13-C14 -31°; hydrogen bond N6-H···O3 2.12 Å, 0.100
- 5: C1-C2-N4-C5 38°; N4-C5-N6-H22 -57°; N9-C10-N11-C12 95°; N11-C12-C13-C14 143°, 0.224